One bond to hydrogen stretched or pressed: calculated positions (Å) and forces (kcal/mol/Å, ±0.2); atoms in the order of the SMILES, hydrogens last

molecule                    bond    relaxed length (Å)  length (Å)  force on H, away from its neighbour (kcal/mol/Å)  energy above the relaxed shape (kcal/mol)
Nc1ccc(/N=C/C=C\[SiH3])cc1  C4–H16  1.082               1.406       -109.7                                            24.0
CS/C=N\OC(=O)CC1CCC1        C8–H18  1.092               1.005       86.0                                              3.5
NC(=O)/C=N/C(=O)CCO         C4–H13  1.090               1.307       -91.1                                             12.1

Nc1ccc(/N=C/C=C\[SiH3])cc1

24
positions, forces
N -4.420 0.708 0.773 0.2 -0.8 0.3
C -3.067 0.455 0.537 1.1 1.6 -0.9
C -2.571 -0.849 0.566 1.7 -8.9 0.6
C -1.241 -1.107 0.265 30.1 -87.2 6.5
C -0.374 -0.065 -0.071 6.3 -9.3 -0.5
N 0.985 -0.253 -0.372 1.3 -0.1 -0.9
C 1.370 -1.301 -0.997 -0.9 0.8 -0.2
C 2.793 -1.499 -1.256 -0.2 -0.4 -0.1
C 3.734 -0.659 -0.789 0.2 0.6 0.2
Si 3.423 0.854 0.268 -0.3 0.2 -0.1
C -0.863 1.241 -0.066 -3.2 -0.2 1.0
C -2.194 1.498 0.216 -0.3 0.7 0.2
H -4.614 1.638 1.105 0.1 0.0 0.1
H -4.878 0.014 1.341 0.1 0.2 -0.2
H -3.229 -1.665 0.835 -0.2 0.5 0.0
H -0.757 -2.425 0.345 -37.6 102.9 -6.1
H 0.663 -2.048 -1.362 0.5 0.3 0.2
H 3.062 -2.362 -1.854 0.0 0.1 0.1
H 4.763 -0.885 -1.050 0.2 -0.1 0.1
H 4.779 1.361 0.596 0.2 0.0 0.0
H 2.763 0.541 1.547 0.0 0.0 0.0
H 2.733 1.941 -0.450 0.1 -0.2 0.1
H -0.184 2.049 -0.299 0.5 -0.6 -0.2
H -2.563 2.516 0.195 0.2 -0.3 0.0

CS/C=N\OC(=O)CC1CCC1

25
positions, forces
C 0.731 1.041 5.573 0.7 -0.2 -0.3
S 0.259 0.474 3.925 0.0 0.0 0.2
C 0.988 1.754 2.999 -0.2 -0.3 -0.9
N 0.966 1.876 1.727 0.1 0.0 0.8
O 0.248 0.784 1.187 0.2 -0.2 0.3
C 0.123 0.854 -0.179 -1.4 1.2 -1.2
O 0.558 1.733 -0.857 0.5 0.7 0.0
C -0.651 -0.349 -0.650 -36.8 66.3 -28.0
C -0.754 -0.405 -2.155 -1.2 1.5 -1.1
C 0.513 -0.705 -2.985 -0.2 0.4 0.3
C -0.370 -1.541 -3.937 0.2 -0.7 -0.2
C -1.407 -1.650 -2.797 0.9 0.5 0.1
H 1.812 1.070 5.679 -0.5 0.0 -0.1
H 0.299 2.014 5.787 -0.1 0.3 0.0
H 0.327 0.314 6.271 -0.1 -0.1 0.1
H 1.517 2.534 3.530 0.2 0.3 0.2
H -1.638 -0.314 -0.184 -0.5 1.4 -0.7
H -0.199 -1.172 -0.293 38.6 -70.6 30.3
H -1.227 0.502 -2.532 0.2 -0.1 -0.3
H 1.065 0.140 -3.387 -0.2 -0.3 0.1
H 1.196 -1.344 -2.422 0.3 -0.2 0.0
H 0.042 -2.464 -4.340 -0.2 0.4 0.2
H -0.750 -0.933 -4.756 0.0 0.0 0.1
H -1.222 -2.535 -2.187 -0.1 -0.5 0.1
H -2.464 -1.605 -3.049 -0.5 0.1 -0.1

NC(=O)/C=N/C(=O)CCO

18
positions, forces
N 2.524 1.761 -1.750 -0.4 -0.5 0.9
C 1.254 1.877 -2.185 -4.8 2.6 -5.2
O 0.905 2.442 -3.203 1.6 -0.4 1.2
C 0.225 1.231 -1.301 -76.5 2.7 -18.6
N 0.562 0.613 -0.245 -6.2 4.7 -7.3
C -0.478 0.066 0.549 -1.1 -0.2 2.2
O -1.359 0.757 1.004 1.1 -0.9 -0.9
C -0.330 -1.406 0.820 -0.2 0.4 0.4
C -1.527 -1.967 1.567 0.5 -0.3 0.5
O -1.655 -1.409 2.858 0.0 -0.4 -0.3
H 2.712 1.294 -0.881 0.1 -0.1 0.1
H 3.260 2.194 -2.274 -0.1 0.1 -0.2
H -1.010 1.360 -1.710 86.4 -8.2 27.8
H -0.175 -1.919 -0.132 -0.1 -0.2 -0.4
H 0.583 -1.542 1.403 0.0 -0.1 -0.1
H -1.399 -3.039 1.704 -0.1 0.4 -0.1
H -2.435 -1.808 0.980 -0.3 0.0 0.0
H -1.866 -0.480 2.730 -0.1 0.2 0.0